Calculated enthalpies of isomers (gas phase, 298.15 K)

C8H13NO2 (±0.009 eV):

isomer: enthalpy above the lowest of these (eV)
C=C[C@@H](O)/C=C\C(=O)N(C)C: 0.000
C=C[C@@H](O)/C=C/C(=O)N(C)C: 0.049

C4H4BrN3O3S (±0.01 eV):

CS(=O)(=O)/C=C(\Br)c1nnon1: 0.000
CS(=O)(=O)/C=C(/Br)c1nnon1: 0.022

C10H9Br (±0.009 eV):

Br[C@@H]1[C@@H]2[C@@H](c3ccccc3)[C@H]12: 0.000
Br[C@H]1[C@@H]2[C@@H](c3ccccc3)[C@H]12: 0.117

C6H8O3 (±0.008 eV):

C[C@@H]1C[C@@H](C=O)C(=O)O1: 0.000
C[C@@H]1C[C@H](C=O)C(=O)O1: 0.006

C8H12O2 (±0.009 eV):

C#CC/C=C/OCCCO: 0.000
C#CC/C=C\OCCCO: 0.047

C12H15NO2 (±0.03 eV):

CCCC(=O)Nc1cccc(C(C)=O)c1: 0.000
O=C(CC1CC1)Nc1cccc(CO)c1: 1.221